## Conformers (computed, gas phase, atoms numbered as in the SMILES, hydrogens last, ±0.1 kcal/mol)

### CS(=O)(=O)/C=C(\O)Cc1cccs1

conformer	shape	ΔE (kcal/mol)
1	C1-S2-C5-C6 110°; C5-C6-O7-H18 3°; C5-C6-C8-C9 8°; C6-C8-C9-C10 -95°; hydrogen bond O7-H···O4 1.73 Å	0.00
2	C1-S2-C5-C6 -107°; C5-C6-O7-H18 -2°; C5-C6-C8-C9 -107°; C6-C8-C9-C10 -84°; hydrogen bond O7-H···O3 1.74 Å	1.06
3	C1-S2-C5-C6 -109°; C5-C6-O7-H18 -5°; C5-C6-C8-C9 104°; C6-C8-C9-C10 69°; hydrogen bond O7-H···O3 1.74 Å	1.64

### C=CC[C@H]1NC(=O)[C@@H]1c1ccc(Cl)cc1

conformer	shape	ΔE (kcal/mol)
1	C1-C2-C3-C4 -111°; C2-C3-C4-N5 66°; C6-C8-C9-C10 -49°	0.00
2	C1-C2-C3-C4 -111°; C2-C3-C4-N5 67°; C6-C8-C9-C10 19°	0.00
3	C1-C2-C3-C4 116°; C2-C3-C4-N5 -174°; C6-C8-C9-C10 179°	0.01
4	C1-C2-C3-C4 -114°; C2-C3-C4-N5 -169°; C6-C8-C9-C10 -139°	0.17
5	C1-C2-C3-C4 115°; C2-C3-C4-N5 67°; C6-C8-C9-C10 39°	0.60

### ClCCO[C@H]1CN1

conformer	shape	ΔE (kcal/mol)
1	Cl1-C2-C3-O4 179°; C2-C3-O4-C5 176°; C3-O4-C5-C6 -144°	0.00
2	Cl1-C2-C3-O4 178°; C2-C3-O4-C5 93°; C3-O4-C5-C6 -144°	0.12
3	Cl1-C2-C3-O4 70°; C2-C3-O4-C5 -175°; C3-O4-C5-C6 -142°	0.33
4	Cl1-C2-C3-O4 -68°; C2-C3-O4-C5 179°; C3-O4-C5-C6 -141°	0.89
5	Cl1-C2-C3-O4 -56°; C2-C3-O4-C5 -60°; C3-O4-C5-C6 -134°	1.10